## Deprotonation enthalpies of CC(=O)C(C)CCS(C)(=O)=O (computed, isolated molecules, 298.15 K, ±0.5 kcal/mol)

| ion formed | atom | deprotonation enthalpy (kcal/mol) |
| --- | --- | --- |
| [CH2-]C(=O)C(C)CCS(C)(=O)=O | C | 352.4 |
| CC(=O)[C-](C)CCS(C)(=O)=O | C | 355.0 |
| CC(=O)C(C)C[CH-]S(C)(=O)=O | C | 362.5 |
| [CH2-]S(=O)(=O)CCC(C)C(C)=O | C | 362.7 |